**Computed reaction energies (isolated molecules, 298.15 K, ±0.4 kcal/mol)**

reaction	type	heat of reaction (kcal/mol)
BCCC#C + ClCl ⇌ BCC(Cl)C#C + Cl	chlorination of a saturated carbon	-27.5
BCCC#N + C ⇌ BCC + CC#N	exchange of groups with methane	2.3
BCCF + C ⇌ BC + CCF	exchange of groups with methane	0.9
BCCN + ClCl ⇌ BC(Cl)CN + Cl	chlorination of a saturated carbon	-30.7
BCCO + ClCl ⇌ BCC(O)Cl + Cl	chlorination of a saturated carbon	-35.3